## Tautomers (computed, isolated molecules, 298.15 K, from a machine-learned potential, ±0.2 kcal/mol)

{"tautomer_a": "C#CC(=N)O", "tautomer_b": "C#CC(N)=O", "delta_h_a_to_b_kcal_per_mol": -11.0, "delta_g_a_to_b_kcal_per_mol": -11.9}